## Geometry (calculated, isolated molecules, Å, at the energy minimum)

33
C15H10N6O2
C -0.4140 -0.6850 3.5482
C -0.0405 -0.8729 4.9032
C 0.9794 0.5549 -2.4337
N 1.5889 0.8519 -3.6295
N 1.1936 -0.7442 5.2313
C 1.7349 0.4199 -1.2331
H -5.6725 0.0928 -4.0715
C 1.0895 0.1137 -0.0238
H 3.3830 1.2362 -4.5217
H 4.7169 1.0039 -2.4146
C -0.3118 -0.0378 -0.0723
O 1.3455 -0.9660 6.5962
H 1.5969 0.6851 1.9781
H 1.7618 -1.0250 1.6595
N 3.0999 0.5858 -1.2416
N -4.3193 0.0101 -2.8077
C -2.5193 -0.4628 0.8308
C -0.7149 -0.5212 2.3865
C 2.8790 1.0011 -3.5918
C -0.9667 0.1179 -1.3341
C 3.6425 0.8681 -2.3881
N -3.1366 -0.3212 -0.3614
C -3.0487 0.1225 -2.7183
H -0.7919 -1.1198 5.6466
H 2.2893 -0.8476 6.7256
H -3.1641 -0.6901 1.6689
C 1.9029 -0.0377 1.2245
C -2.4016 -0.0401 -1.4098
H 2.9517 0.1076 0.9940
O -4.7200 0.1989 -4.1269
N -0.3376 0.4047 -2.4786
C -1.1624 -0.3404 1.0481
H -2.4342 0.3366 -3.5831
SMILES: Cc1c2nccnc2nc2c(/C=N/O)ncc(C#C/C=N/O)c12

33
C15H10N6O2
H 1.8870 -1.0061 -1.6540
H -5.8334 3.3313 1.7288
H -0.3851 3.3963 -1.4560
N -4.2209 2.6571 1.1116
H -3.8401 0.7214 1.7192
C 3.5871 2.1000 -2.9895
C -2.2241 1.5503 0.4655
C 2.4189 1.8290 -2.2307
N -1.8475 2.5841 -0.2472
N -1.9234 -0.6269 1.3438
C -0.1544 0.2935 -0.0736
C -0.6560 2.5227 -0.8786
N 0.7800 -3.0705 1.0237
C 0.6180 -0.8775 0.0678
H 2.3568 -2.0385 -0.2931
C -1.0554 -3.8079 2.3773
C 0.2155 1.4533 -0.8403
C -1.2012 -1.7319 1.4730
C 1.9575 -1.0695 -0.5699
N -1.7569 -2.7219 2.2479
C 0.0723 -1.9034 0.8569
C 0.2242 -3.9854 1.7608
C 1.4241 1.5995 -1.5773
H 5.2429 -0.3265 -2.5591
H 3.6692 3.0335 -3.5269
H 2.6527 -0.2908 -0.2644
O -5.3955 2.4838 1.8368
O 4.4238 0.1455 -2.3895
H -1.4730 -4.6039 2.9826
C -1.4179 0.3571 0.5928
N 4.6032 1.3222 -3.1078
C -3.5142 1.5925 1.1658
H 0.7660 -4.9125 1.9035
SMILES: Cc1c2nccnc2nc2c(/C=N/O)ncc(C#C/C=N\O)c12

33
C15H10N6O2
C 0.3544 1.2015 -2.0579
H 0.3991 -1.4335 -2.0289
C 0.7402 -3.9151 2.1066
H 1.1695 -4.9077 2.0451
C -2.0996 2.1604 2.9421
C 0.3816 -1.0136 0.0720
C 0.2956 -1.8926 1.1659
H 2.8533 -0.6220 -6.3377
C 1.3878 1.1478 -4.4748
C 0.0848 -3.4972 3.3087
C -0.8378 0.5573 1.4794
H 0.0249 -4.1763 4.1508
H 1.9124 -0.8141 -1.4137
C -0.2048 0.2584 0.2330
N -0.9109 -0.2859 2.5105
C -0.8403 2.4948 -0.4578
N 1.9656 0.0691 -4.8622
N -0.4525 -2.3219 3.4468
H -0.8627 3.2860 -1.1934
H -2.2993 3.9920 1.5812
H 1.4349 -2.4791 -1.0431
O 2.4484 0.2292 -6.1553
C -0.2244 1.3032 -0.7621
O -2.7561 4.2785 2.4052
C 0.8246 1.1907 -3.1736
C 1.0743 -1.4660 -1.1764
N 0.8486 -3.1472 1.0636
H 1.3285 2.0144 -5.1256
N -2.6971 3.2531 3.2958
H -2.0923 1.3926 3.6984
C -1.4523 1.8560 1.6712
C -0.3576 -1.4837 2.3629
N -1.4407 2.7709 0.7231
SMILES: Cc1c2nccnc2nc2c(/C=N\O)ncc(C#C/C=N/O)c12

23
C6H10F2N2O2S
H 1.5487 -1.0796 -0.3224
N 1.3863 0.8747 -0.8822
C 0.2399 -0.1016 1.1385
H 2.7000 -0.2707 -2.0360
S -0.8389 -0.9571 -0.9149
C 0.8390 -0.2603 -0.2600
H -0.3019 1.8372 -1.7275
H 1.0952 2.8722 -1.3577
O -2.1911 1.1779 1.5017
F -0.1360 -2.8714 1.4110
H 1.2366 0.2503 -2.9020
C -1.0848 -0.8073 0.8700
N -2.3227 0.0144 1.1726
H 2.5255 1.4143 -2.5434
C -1.2596 -2.1397 1.5831
H 0.0602 2.2895 -0.0569
C 0.5061 2.0263 -1.0111
H -2.1190 -2.7063 1.2384
F -1.3849 -1.9039 2.9142
C 1.9930 0.5466 -2.1612
H 0.8294 -0.5724 1.9216
H 0.0641 0.9351 1.4017
O -3.3852 -0.5681 1.0225
SMILES: CN(C)[C@H]1C[C@@](C(F)F)([N+](=O)[O-])S1

26
C7H16O3
C -0.3824 2.2968 0.2193
C 1.1897 0.4289 -0.3101
O 0.3942 0.0346 -1.4204
C 2.0117 2.3817 0.9777
H 1.4229 -1.7277 -1.6841
H 3.0469 2.1490 0.7281
H -0.5060 -2.2658 1.7060
H -1.0644 1.9639 -0.5606
H -1.7503 -0.7072 -0.3213
H 2.2336 0.1507 -0.4983
H -1.9775 -3.6327 0.5016
H 1.9352 3.4569 1.1332
H -0.1164 -1.4937 -2.5848
C -1.6072 -1.7763 -0.4890
H -3.1689 -2.3679 0.8431
O -0.2213 -2.0688 -0.6136
H -0.6831 1.8286 1.1592
H -0.4885 3.3754 0.3323
H -2.1355 -2.0691 -1.4030
H 0.8550 -0.0916 0.5933
C 0.4024 -1.3410 -1.6361
C -2.1089 -2.5641 0.6934
H 1.7741 1.8921 1.9240
O -1.4464 -2.1820 1.8838
H 1.3356 2.4044 -1.0577
C 1.0556 1.9250 -0.1162
SMILES: CC(C)COCOCCO

22
C9H8F3NS
F -1.0029 -3.0415 -0.2225
H -0.5480 -1.8698 1.8557
H 2.2239 3.1420 -1.8037
H 2.9761 -0.2106 -0.7453
N 2.6414 2.3575 -1.3319
C 1.1550 -0.5927 0.3206
H -1.3800 -0.4250 2.4495
C -0.0504 -0.0808 0.7904
C -2.2398 -1.2571 0.7167
F -1.6004 -1.4436 -1.5419
S -3.7138 -0.6504 0.9589
C -0.3551 1.2521 0.5181
H 0.2726 3.0900 -0.3876
H 1.4079 -1.6275 0.5109
H 3.2802 1.8654 -1.9339
C -1.0324 -0.9400 1.5568
C -1.9831 -2.1655 -0.4866
C 1.7319 1.5372 -0.6644
H -1.2918 1.6682 0.8683
F -3.0523 -2.8660 -0.8385
C 2.0396 0.2034 -0.3948
C 0.5214 2.0544 -0.1949
SMILES: Nc1ccc(CC(=S)C(F)(F)F)cc1